Calculated geometry (isolated molecules, Å, at the energy minimum)

CC(=O)OOC(=O)CS, C4H6O4S:

15
C4H6O4S
C -2.61 -1.49 -0.46
C 0.86 0.78 -0.01
H 2.64 0.25 0.98
H 3.12 1.43 -1.42
C -1.34 -1.07 0.20
H -2.84 -2.51 -0.16
C 2.14 1.17 0.70
H -3.43 -0.82 -0.21
H 1.91 1.73 1.60
H -2.45 -1.47 -1.54
O -0.43 -1.76 0.55
O -0.14 0.76 0.92
O 0.73 0.49 -1.16
S 3.20 2.21 -0.33
O -1.36 0.30 0.33

Rotational constants (GHz): 4.442, 0.613, 0.607

CC(=O)OOC(=O)C[N+](=O)[O-], C4H5NO6:

16
C4H5NO6
H 0.64 -3.44 0.11
O 1.42 -0.94 -1.11
H -1.11 2.64 -0.30
O -0.82 0.25 -0.81
C -0.27 2.23 0.24
C 0.47 -1.65 -0.97
O -1.34 2.91 2.16
H 1.20 -3.53 -1.56
O -0.11 0.09 1.35
H 0.67 2.47 -0.25
H -0.55 -3.52 -1.20
O -0.82 -1.18 -0.79
N -0.26 2.84 1.60
C 0.43 -3.14 -0.91
C -0.38 0.73 0.39
O 0.81 3.22 2.03

Rotational constants (GHz): 3.184, 0.534, 0.518

CC(=O)OOC(=O)C[SiH3], C4H8O4Si:

17
C4H8O4Si
C 1.67 1.88 2.16
H -0.48 -0.79 -2.69
H 2.18 1.06 2.66
Si -2.22 -1.30 -1.02
H -2.65 0.10 -0.86
C 0.52 -0.80 -0.81
O 1.45 1.17 -0.05
H -0.22 -2.39 -1.96
H 2.41 2.53 1.70
O 0.62 0.56 -1.04
H -2.23 -1.99 0.28
O 1.11 -1.37 0.05
C 0.75 1.29 1.13
C -0.48 -1.35 -1.76
H 1.07 2.43 2.88
H -3.12 -1.99 -1.96
O -0.38 0.94 1.28

Rotational constants (GHz): 2.698, 0.832, 0.740

COCCC(=O)OOC(C)=O, C6H10O5:

21
C6H10O5
C -1.14 1.06 -0.39
H -1.46 0.95 1.73
H -2.59 -0.84 2.75
O -2.47 -0.54 0.71
H -2.88 1.48 0.80
H 4.25 -0.90 -0.20
H -3.50 -1.96 1.71
C -2.03 0.80 0.80
H 4.89 -0.12 -1.66
C 0.14 0.27 -0.28
C 4.07 -0.71 -1.26
O 0.51 -0.11 -1.54
O 2.67 1.26 -1.34
H -4.10 -0.31 1.97
H -1.65 0.82 -1.31
C 2.80 0.08 -1.37
O 0.76 0.03 0.71
H -0.85 2.12 -0.42
O 1.76 -0.81 -1.50
H 4.00 -1.66 -1.77
C -3.20 -0.92 1.85

Rotational constants (GHz): 3.114, 0.476, 0.459

CC(=O)OOCB(O)O, C3H7BO5:

16
C3H7BO5
O 1.55 0.17 -0.48
H 0.12 1.13 -1.49
O 0.21 -1.45 0.37
B -1.69 1.33 -0.83
C -1.55 0.08 0.14
H 2.95 -0.66 1.65
C 1.39 -0.79 0.23
H 3.16 -1.92 0.43
H 2.00 -2.17 1.76
O -2.84 2.05 -0.80
H -2.80 2.81 -1.38
O -0.76 -0.90 -0.54
H -1.03 0.41 1.04
O -0.66 1.70 -1.63
H -2.50 -0.37 0.45
C 2.44 -1.43 1.09

Rotational constants (GHz): 3.924, 0.869, 0.763